# Conformers of C[Si](C)(C)C(=O)C(=O)c1ccc(C#N)cc1 (calculated, isolated molecules, atoms numbered as in the SMILES, hydrogens last, ±0.1 kcal/mol)

conformer: shape, energy above the lowest (kcal/mol)
- 1: C1-Si2-C5-O6 -97°; Si2-C5-C7-O8 -28°; C5-C7-C9-C10 173°, 0.00
- 2: C1-Si2-C5-O6 -98°; Si2-C5-C7-O8 -24°; C5-C7-C9-C10 -12°, 0.00